# Conformers, computed (gas phase, atoms numbered as in the SMILES, hydrogens last, machine-learned potential, ±0.4 kJ/mol)

## N#Cn1nc(CCC(F)F)nc1NO

| conformer | shape | relative energy (kJ/mol) |
| --- | --- | --- |
| 1 | N4-C5-C6-C7 128°; C5-C6-C7-C8 -67°; C6-C7-C8-F9 -63°; N11-C12-N13-O14 -137°; C12-N13-O14-H21 -119° | 0.00 |
| 2 | N4-C5-C6-C7 116°; C5-C6-C7-C8 75°; C6-C7-C8-F9 180°; N11-C12-N13-O14 137°; C12-N13-O14-H21 119° | 0.13 |
| 3 | N4-C5-C6-C7 119°; C5-C6-C7-C8 75°; C6-C7-C8-F9 179°; N11-C12-N13-O14 -139°; C12-N13-O14-H21 -119° | 0.13 |
| 4 | N4-C5-C6-C7 120°; C5-C6-C7-C8 175°; C6-C7-C8-F9 62°; N11-C12-N13-O14 -137°; C12-N13-O14-H21 -118° | 0.40 |
| 5 | N4-C5-C6-C7 121°; C5-C6-C7-C8 -67°; C6-C7-C8-F9 69°; N11-C12-N13-O14 138°; C12-N13-O14-H21 119° | 2.04 |

## N#Cn1nc(Cl)c(OC(F)(F)F)n1

| conformer | shape | relative energy (kJ/mol) |
| --- | --- | --- |
| 1 | C5-C7-O8-C9 -180°; C7-O8-C9-F10 180° | 0.00 |
| 2 | C5-C7-O8-C9 1°; C7-O8-C9-F10 179° | 13.59 |

13
N#Cn1nc(Cl)c(OC(F)(F)F)n1 conformer 1, 0.00 kJ/mol
N 3.4691 1.5146 1.6103
C 2.4579 0.9901 1.4081
N 1.2800 0.3799 1.1706
N 0.6333 -0.3125 2.1210
C -0.4392 -0.7409 1.4911
Cl -1.6353 -1.6833 2.2167
C -0.3952 -0.2793 0.1541
O -1.3509 -0.5451 -0.7560
C -1.1994 -0.0505 -2.0290
F -2.2532 -0.4489 -2.7044
F -0.1080 -0.5195 -2.6062
F -1.1506 1.2693 -2.0351
N 0.6914 0.4261 -0.0411

13
N#Cn1nc(Cl)c(OC(F)(F)F)n1 conformer 2, 13.59 kJ/mol
N -0.3742 -2.9717 3.3707
C -0.2089 -2.2645 2.4706
N -0.0108 -1.4420 1.4189
N 0.9253 -1.6888 0.4988
C 0.8054 -0.6724 -0.3355
Cl 1.8162 -0.5643 -1.6869
C -0.2386 0.1731 0.1382
O -0.7992 1.3305 -0.2823
C -0.3864 1.9436 -1.4265
F -1.1314 3.0152 -1.5648
F 0.8860 2.3073 -1.3580
F -0.5454 1.1654 -2.4872
N -0.7379 -0.3314 1.2441